Calculated positions (Å) and forces (kcal/mol/Å, ±0.2), distorted molecules. Atoms in the order of the SMILES, hydrogens last

C#C[C@H]1C[C@H]1[Si](C)(C)C

Energy above the relaxed shape: 35.4 kcal/mol

atom,x (Å),y (Å),z (Å),Fx (kcal/mol/Å),Fy (kcal/mol/Å),Fz (kcal/mol/Å)
C1,-1.852,2.597,0.041,31.9,-77.9,76.3
C2,-1.520,1.771,0.886,3.0,42.5,-40.3
C3,-0.933,0.848,1.787,-24.7,-60.6,-45.6
C4,-1.423,-0.621,1.621,-60.3,-23.3,39.8
C5,-0.061,-0.370,1.301,-9.3,55.4,-19.9
Si6,0.625,-0.411,-0.352,30.5,-13.2,-70.3
C7,-0.690,-0.559,-1.723,65.4,40.5,-29.6
C8,1.685,-2.008,-0.486,81.9,160.3,-36.3
C9,1.769,1.063,-0.748,-45.1,7.4,18.8
H10,-2.208,3.331,-0.529,-27.0,52.1,-46.0
H11,-0.821,1.134,2.777,7.6,12.0,34.9
H12,-1.673,-1.132,2.601,7.5,12.4,-31.9
H13,-2.093,-0.903,0.785,6.5,13.5,16.9
H14,0.611,-0.552,2.033,49.4,-19.9,50.4
H15,-1.287,-1.370,-1.570,-36.2,-57.9,5.9
H16,-1.329,0.286,-1.711,-14.0,22.7,-1.2
H17,-0.225,-0.607,-2.784,-13.5,-1.2,42.0
H18,2.492,-1.883,0.226,7.1,1.1,7.7
H19,1.193,-2.773,-0.205,-78.7,-133.6,26.9
H20,2.203,-1.968,-1.464,-15.8,-15.7,7.4
H21,1.184,2.008,-0.659,7.1,-13.7,-5.7
H22,2.228,1.016,-1.712,5.7,-3.2,-13.9
H23,2.508,1.127,0.013,21.1,0.2,13.6

C=C(C)CC(=O)O/N=C/NC(C)=O

Energy above the relaxed shape: 44.8 kcal/mol

atom,x (Å),y (Å),z (Å),Fx (kcal/mol/Å),Fy (kcal/mol/Å),Fz (kcal/mol/Å)
C1,2.711,-1.424,-2.292,-7.3,8.4,-48.7
C2,2.193,-0.242,-2.595,-26.0,13.0,22.2
C3,1.382,-0.023,-3.810,0.1,50.2,-39.7
C4,2.259,0.893,-1.579,-32.9,78.0,-82.8
C5,0.893,1.344,-1.050,-61.8,-13.4,-29.1
O6,0.033,2.012,-1.674,75.8,-52.8,66.2
O7,0.662,0.565,0.176,-10.2,58.0,-63.9
N8,-0.686,0.852,0.629,40.3,-6.2,-10.7
C9,-0.830,0.071,1.615,17.3,-26.6,16.7
N10,-1.990,0.196,2.281,55.7,-147.4,130.7
C11,-2.249,-0.607,3.515,84.0,-31.7,-48.0
C12,-3.592,-0.383,4.142,4.9,-70.2,-12.1
O13,-1.371,-1.454,3.870,-74.8,68.9,-19.2
H14,3.250,-1.539,-1.423,24.3,-13.5,39.0
H15,2.722,-2.156,-3.088,-1.0,-9.2,9.0
H16,0.333,0.297,-3.651,13.2,-10.1,6.1
H17,1.795,0.820,-4.439,-4.7,-7.9,21.2
H18,1.431,-0.799,-4.547,-4.2,-23.5,3.0
H19,2.873,0.675,-0.810,45.1,-20.0,58.3
H20,2.689,1.863,-2.117,-18.2,-45.2,22.6
H21,-0.114,-0.724,2.009,-22.2,30.4,-15.4
H22,-2.617,0.806,2.055,-99.7,103.9,-43.0
H23,-4.201,-1.350,3.908,25.1,36.3,18.6
H24,-3.412,-0.255,5.197,-9.8,-0.3,7.5
H25,-4.129,0.392,3.686,-13.2,30.8,-8.7

O=C1CC(=O)N(O)C(=O)N1

Energy above the relaxed shape: 49.6 kcal/mol

atom,x (Å),y (Å),z (Å),Fx (kcal/mol/Å),Fy (kcal/mol/Å),Fz (kcal/mol/Å)
O1,-1.369,-1.811,1.772,-38.3,-65.7,79.1
C2,-0.678,-1.184,1.117,51.6,154.2,-182.8
C3,-1.091,-0.834,-0.490,-24.7,-45.3,28.6
C4,-0.388,0.208,-1.240,73.9,45.9,-64.0
O5,-0.436,0.550,-2.481,-12.7,-32.5,93.0
N6,0.583,0.878,-0.490,45.1,27.3,11.7
O7,1.475,1.732,-1.191,-53.1,-3.3,-55.2
C8,1.123,0.689,0.862,-20.2,-14.1,-43.8
O9,2.036,1.222,1.419,-9.5,12.1,-22.8
N10,0.432,-0.315,1.441,-73.8,-75.0,-31.8
H11,-1.009,-1.837,-0.985,-7.8,25.2,0.2
H12,-2.128,-0.448,-0.526,2.7,-21.3,9.7
H13,0.973,1.792,-2.126,29.0,-9.5,59.3
H14,0.488,-0.460,2.353,37.9,2.1,118.8

NC(=O)CCCl

Energy above the relaxed shape: 47.1 kcal/mol

atom,x (Å),y (Å),z (Å),Fx (kcal/mol/Å),Fy (kcal/mol/Å),Fz (kcal/mol/Å)
N1,1.934,-0.183,-0.109,-14.5,-34.7,-13.9
C2,0.657,-0.725,-0.393,39.9,37.1,43.1
O3,0.371,-1.887,-0.245,5.2,-8.5,-15.2
C4,-0.385,0.335,-0.595,134.6,93.9,292.6
C5,-1.557,0.164,0.456,117.4,22.0,5.0
Cl6,-1.086,0.546,2.116,0.5,-1.8,0.6
H7,2.752,-0.779,-0.036,-14.4,-0.4,1.5
H8,2.128,0.793,-0.093,-7.5,7.6,-5.2
H9,-0.831,0.215,-1.335,-151.8,-41.3,-285.3
H10,0.019,1.448,-0.526,-16.0,-55.5,-4.8
H11,-2.305,0.756,0.194,-71.6,67.4,-22.5
H12,-1.887,-0.777,0.382,-22.0,-85.9,4.0

O=C(COC(F)(F)F)[C@H](O)C(F)F

Energy above the relaxed shape: 80.1 kcal/mol

atom,x (Å),y (Å),z (Å),Fx (kcal/mol/Å),Fy (kcal/mol/Å),Fz (kcal/mol/Å)
O1,-1.159,-1.014,-1.867,-106.7,-79.0,-135.9
C2,-0.605,-0.590,-0.972,136.3,42.4,57.8
C3,-1.175,0.439,-0.173,-21.5,80.4,107.7
O4,-0.199,1.504,0.100,23.7,-15.0,-32.7
C5,-0.513,2.387,1.020,122.4,-47.6,82.5
F6,0.444,3.333,1.157,21.4,-27.8,-5.0
F7,-0.595,1.735,2.280,-3.0,19.4,-33.5
F8,-1.509,3.053,0.855,-152.8,56.8,-26.3
C9,0.910,-0.999,-0.887,9.4,112.0,125.8
O10,1.214,-1.739,-1.922,317.4,68.6,94.3
C11,1.056,-1.737,0.573,96.3,117.5,-64.8
F12,0.136,-2.567,0.630,-82.3,-93.9,21.5
F13,0.935,-0.818,1.576,-12.2,3.0,-0.2
H14,-1.387,0.083,0.877,-7.4,-4.1,-26.9
H15,-2.015,1.017,-0.567,-4.8,-24.8,-9.5
H16,1.530,0.085,-0.805,-32.0,-68.5,-7.2
H17,0.510,-1.976,-2.214,-306.4,-115.7,-148.2
H18,2.076,-2.076,0.670,2.3,-23.7,0.8

N#Cc1ccc([C@H]2CCCO2)cc1

Energy above the relaxed shape: 46.4 kcal/mol

atom,x (Å),y (Å),z (Å),Fx (kcal/mol/Å),Fy (kcal/mol/Å),Fz (kcal/mol/Å)
N1,-4.068,-0.174,-4.119,1.3,7.0,-1.7
C2,-3.246,-0.112,-3.304,5.5,-16.7,6.3
C3,-2.268,-0.244,-2.262,4.7,-0.6,41.9
C4,-2.489,0.263,-0.998,-28.3,19.0,9.9
C5,-1.542,0.178,0.047,-4.6,-5.8,-6.3
C6,-0.391,-0.519,-0.112,4.0,-3.9,-121.9
C7,0.718,-0.514,0.790,32.2,-71.0,57.1
C8,1.969,0.399,0.490,-2.3,-83.4,22.4
C9,2.464,0.615,1.921,31.1,-24.4,-12.9
C10,1.225,0.733,2.695,-83.4,28.9,19.8
O11,0.187,-0.176,2.115,60.7,22.0,-18.0
C12,-0.131,-1.069,-1.528,41.1,19.7,180.0
C13,-1.062,-0.990,-2.383,-85.6,-0.9,-206.1
H14,-3.440,0.755,-0.749,11.5,-1.5,-8.5
H15,-1.674,0.674,0.981,-11.8,4.2,10.4
H16,1.094,-1.694,0.868,-13.0,64.0,-3.9
H17,1.629,1.284,0.077,-9.3,40.8,-26.0
H18,2.669,-0.208,-0.157,-15.6,26.1,13.1
H19,3.067,-0.246,2.280,-10.1,7.4,-8.0
H20,3.115,1.467,1.978,2.8,12.7,4.5
H21,0.748,1.773,2.691,19.1,-24.2,-10.6
H22,1.225,0.503,3.744,13.7,-9.4,9.8
H23,0.772,-1.581,-1.576,30.7,-20.4,-17.9
H24,-0.957,-1.359,-3.532,5.4,10.4,66.7

Cc1ccc(C(=O)CC(=O)OC(F)(F)F)cc1

Energy above the relaxed shape: 203.1 kcal/mol

atom,x (Å),y (Å),z (Å),Fx (kcal/mol/Å),Fy (kcal/mol/Å),Fz (kcal/mol/Å)
C1,4.323,0.629,-1.999,-41.4,-150.4,-0.4
C2,2.818,0.208,-1.415,201.3,168.6,28.2
C3,2.503,1.166,-0.329,25.7,-145.1,-147.0
C4,1.330,0.983,0.057,-217.1,5.7,138.9
C5,0.285,0.061,-0.501,206.5,15.0,-145.4
C6,-0.982,-0.080,-0.211,-160.2,-31.1,89.5
O7,-1.819,-0.874,-0.699,30.0,32.0,5.5
C8,-1.381,0.640,1.079,-88.1,-24.0,74.0
C9,-2.945,0.126,1.362,-80.5,119.1,-4.9
O10,-4.138,0.790,1.233,178.3,-102.4,13.1
O11,-2.753,-1.005,2.114,-108.6,-19.7,-6.5
C12,-4.048,-1.632,2.403,-128.6,235.3,-80.7
F13,-3.947,-2.598,2.986,91.1,-280.2,124.0
F14,-4.986,-0.980,3.392,49.4,35.9,-40.8
F15,-4.972,-1.835,1.391,57.7,18.8,-1.5
C16,0.659,-0.541,-1.788,34.2,3.7,65.8
C17,2.072,-0.452,-2.198,-188.4,-8.6,72.9
H18,5.014,0.765,-1.231,20.2,31.2,27.2
H19,4.741,-0.421,-2.384,-18.5,46.2,7.2
H20,4.284,1.227,-2.856,-0.6,31.8,-16.3
H21,3.123,1.784,0.068,93.2,80.6,49.7
H22,1.074,1.583,1.050,-4.6,-28.0,-49.2
H23,-1.494,1.728,1.137,13.0,-4.0,-12.7
H24,-0.892,0.276,2.141,-13.3,18.6,-69.7
H25,-0.021,-1.253,-2.260,0.5,14.8,-0.8
H26,2.186,-0.912,-3.031,48.7,-63.5,-120.1

O=C[C@H](/C=C\F)C1CC1

Energy above the relaxed shape: 26.9 kcal/mol

atom,x (Å),y (Å),z (Å),Fx (kcal/mol/Å),Fy (kcal/mol/Å),Fz (kcal/mol/Å)
O1,-2.390,0.077,-1.301,-86.8,-12.4,-2.3
C2,-1.301,0.391,-1.581,72.8,-12.1,40.7
C3,-0.197,0.173,-0.569,53.6,-3.1,-26.4
C4,0.865,-0.806,-1.181,-223.2,-56.2,78.7
C5,1.975,-0.610,-1.641,167.6,67.4,-62.6
F6,2.490,0.675,-1.665,-0.2,-17.5,-1.4
C7,-0.664,-0.245,0.770,6.8,-1.8,26.6
C8,-0.928,0.794,1.818,-43.5,54.8,-20.8
C9,0.247,0.018,1.990,-53.1,-108.1,42.8
H10,-0.946,0.772,-2.500,0.6,16.3,-38.7
H11,0.379,1.091,-0.533,-2.5,13.7,8.0
H12,0.455,-1.836,-1.227,14.2,12.5,1.0
H13,2.661,-1.320,-2.043,7.0,-5.0,-4.4
H14,-1.296,-1.128,0.816,4.6,3.2,-0.9
H15,-0.814,1.838,1.524,2.3,-5.4,-3.0
H16,-1.781,0.706,2.449,-9.0,-9.8,10.2
H17,0.192,-0.775,2.817,8.2,28.9,-33.2
H18,1.137,0.434,1.841,80.6,34.7,-14.2